Bond strengths (calculated, gas phase, 298.15 K, ±0.03 eV)

O=C1OCC(Cc2ccccc2)C1CCO

bond: radicals formed, bond dissociation enthalpy (eV)
C-H: O=C1OCC(Cc2cc[c]cc2)C1CCO + hydrogen atom ([H]), 4.903
C-H: O=C1OCC(Cc2c[c]ccc2)C1CCO + hydrogen atom ([H]), 4.887
C-H: O=C1OCC(Cc2[c]cccc2)C1CCO + hydrogen atom ([H]), 4.876
O-H: [O]CCC1C(=O)OCC1Cc1ccccc1 + hydrogen atom ([H]), 4.593
C-C: [CH2]C1COC(=O)C1CCO + phenyl radical ([c]1ccccc1), 4.491
C-H: O=C1OCC(Cc2ccccc2)C1[CH]CO + hydrogen atom ([H]), 4.280
C-H: O=C1OC[C](Cc2ccccc2)C1CCO + hydrogen atom ([H]), 4.228
C-H: O=C1O[CH]C(Cc2ccccc2)C1CCO + hydrogen atom ([H]), 4.214
C-O: [CH2]CC1C(=O)OCC1Cc1ccccc1 + hydroxyl radical ([OH]), 4.163
C-H: O=C1OCC(Cc2ccccc2)C1C[CH]O + hydrogen atom ([H]), 4.063
C-H: O=C1OCC(Cc2ccccc2)[C]1CCO + hydrogen atom ([H]), 3.955
C-H: O=C1OCC([CH]c2ccccc2)C1CCO + hydrogen atom ([H]), 3.898
C-C: [CH2]C1C(=O)OCC1Cc1ccccc1 + [CH2]O, 3.880
C-C: O=C1[CH]C(Cc2ccccc2)CO1 + [CH2]CO, 3.816
C-C: O=C1OC[CH]C1CCO + benzyl radical ([CH2]c1ccccc1), 3.380

O=C(O)CC=C=CCC(=O)O

O-H: [O]C(=O)CC=C=CCC(=O)O + hydrogen atom ([H]), 4.760
C-O: O=[C]CC=C=CCC(=O)O + hydroxyl radical ([OH]), 4.729
C-H: O=C(O)C[C]=C=CCC(=O)O + hydrogen atom ([H]), 3.914
C-H: O=C(O)[CH]C=C=CCC(=O)O + hydrogen atom ([H]), 3.581
C-C: O=[C]O + [CH2]C=C=CCC(=O)O, 3.451
C-C: [CH2]C(=O)O + [CH]=C=CCC(=O)O, 3.239

N#Cc1ccc2ccc(C#N)nc2c1

C-C: [C]#N + N#Cc1ccc2cc[c]cc2n1, 5.724
C-C: N#Cc1ccc2cc[c]nc2c1 + [C]#N, 5.379
C-H: N#Cc1[c]c2nc(C#N)ccc2cc1 + hydrogen atom ([H]), 5.087
C-H: N#Cc1[c]cc2ccc(C#N)nc2c1 + hydrogen atom ([H]), 4.993
C-H: N#Cc1ccc2c[c]c(C#N)nc2c1 + hydrogen atom ([H]), 4.990
C-H: N#Cc1c[c]c2ccc(C#N)nc2c1 + hydrogen atom ([H]), 4.939
C-H: N#Cc1ccc2[c]cc(C#N)nc2c1 + hydrogen atom ([H]), 4.926

NCc1c(OCc2ncc(C(=O)O)nn2)cccc1C(F)F

C-H: NCc1c(OCc2ncc(C(=O)O)nn2)c[c]cc1C(F)F + hydrogen atom ([H]), 4.917
O-H: NCc1c(OCc2ncc(C([O])=O)nn2)cccc1C(F)F + hydrogen atom ([H]), 4.902
C-H: NCc1c(C(F)F)[c]ccc1OCc1ncc(C(=O)O)nn1 + hydrogen atom ([H]), 4.883
C-H: NCc1c(OCc2ncc(C(=O)O)nn2)[c]ccc1C(F)F + hydrogen atom ([H]), 4.870
C-O: NCc1c(OCc2ncc([C]=O)nn2)cccc1C(F)F + hydroxyl radical ([OH]), 4.825
C-F: NCc1c([CH]F)cccc1OCc1ncc(C(=O)O)nn1 + fluorine atom ([F]), 4.723
C-H: NCc1c(OCc2n[c]c(C(=O)O)nn2)cccc1C(F)F + hydrogen atom ([H]), 4.715
C-C: NCc1[c]cccc1OCc1ncc(C(=O)O)nn1 + F[CH]F, 4.528
C-O: NCc1[c]cccc1C(F)F + [O]Cc1ncc(C(=O)O)nn1, 4.394
N-H: [NH]Cc1c(OCc2ncc(C(=O)O)nn2)cccc1C(F)F + hydrogen atom ([H]), 4.387
C-C: NCc1c(OCc2nc[c]nn2)cccc1C(F)F + O=[C]O, 4.360
C-C: [CH2]Oc1cccc(C(F)F)c1CN + O=C(O)c1cn[c]nn1, 4.324
C-H: NCc1c(OCc2ncc(C(=O)O)nn2)cccc1[C](F)F + hydrogen atom ([H]), 4.108
C-C: [CH2]N + O=C(O)c1cnc(COc2[c]c(C(F)F)ccc2)nn1, 4.099
C-H: NCc1c(O[CH]c2ncc(C(=O)O)nn2)cccc1C(F)F + hydrogen atom ([H]), 3.615
C-H: N[CH]c1c(OCc2ncc(C(=O)O)nn2)cccc1C(F)F + hydrogen atom ([H]), 3.511
C-N: amino radical ([NH2]) + [CH2]c1c(OCc2ncc(C(=O)O)nn2)cccc1C(F)F, 3.189
C-O: NCc1c([O])cccc1C(F)F + [CH2]c1ncc(C(=O)O)nn1, 2.268

COC(=O)C1COC2CNCCC21

C-O: methoxy radical (C[O]) + O=[C]C1COC2CNCCC12, 4.364
C-H: [CH2]OC(=O)C1COC2CNCCC21 + hydrogen atom ([H]), 4.316
C-H: COC(=O)C1COC2CNC[CH]C21 + hydrogen atom ([H]), 4.304
C-H: COC(=O)C1COC2CNCC[C]21 + hydrogen atom ([H]), 4.249
N-H: COC(=O)C1COC2C[N]CCC21 + hydrogen atom ([H]), 4.190
C-H: COC(=O)C1COC2[CH]NCCC21 + hydrogen atom ([H]), 4.183
C-H: COC(=O)C1CO[C]2CNCCC21 + hydrogen atom ([H]), 4.088
C-H: COC(=O)C1COC2CN[CH]CC21 + hydrogen atom ([H]), 4.049
C-H: COC(=O)C1[CH]OC2CNCCC21 + hydrogen atom ([H]), 4.045
C-C: CO[C]=O + [CH]1COC2CNCCC12, 3.997
C-H: COC(=O)[C]1COC2CNCCC12 + hydrogen atom ([H]), 3.939
C-O: methyl radical ([CH3]) + [O]C(=O)C1COC2CNCCC21, 3.808